Enthalpies of homolysis, computed (isolated molecules, 298.15 K, ±0.4 kcal/mol):

**Nc1cscc1Cl**

bond	radicals formed	enthalpy of homolysis (kcal/mol)
C-H	Nc1cs[c]c1Cl + [H] (hydrogen atom)	119.4
C-H	Nc1[c]scc1Cl + [H] (hydrogen atom)	118.6
C-N	[NH2] (amino radical) + Clc1[c]csc1	107.2
C-Cl	Nc1[c]csc1 + [Cl] (chlorine atom)	99.4
N-H	[NH]c1cscc1Cl + [H] (hydrogen atom)	88.8

**CC(=O)OCOCO**

bond	radicals formed	enthalpy of homolysis (kcal/mol)
O-H	CC(=O)OCOC[O] + [H] (hydrogen atom)	107.4
C-H	CC(=O)O[CH]OCO + [H] (hydrogen atom)	101.9
C-O	[CH2]OCOC(C)=O + [OH] (hydroxyl radical)	100.8
C-H	[CH2]C(=O)OCOCO + [H] (hydrogen atom)	98.6
C-O	C[C]=O (acetyl radical) + [O]COCO	98.6
C-H	CC(=O)OCO[CH]O + [H] (hydrogen atom)	96.5
C-C	[CH3] (methyl radical) + O=[C]OCOCO	95.6
C-O	CC([O])=O + [CH2]OCO	92.0
C-O	CC(=O)OC[O] + [CH2]O	90.2
C-O	[CH2]OC(C)=O + [O]CO	89.8